A distorted molecule, calculated positions (Å), displacements from the relaxed shape (Å), forces (eV/Å, ±0.009) and work on the way back, half of force times distance (eV). Atoms in the order of the SMILES, hydrogens last

## N#CC/C=C(\O)Cc1ccncc1

Positions:
N1 2.465 2.686 3.082
C2 1.470 2.164 3.203
C3 0.163 1.512 3.094
C4 0.208 0.197 2.292
C5 -0.483 -0.025 1.191
O6 -1.474 0.945 0.802
C7 -0.545 -1.233 0.404
C8 -0.231 -0.879 -1.096
C9 -1.005 -1.396 -2.206
C10 -0.678 -1.029 -3.452
N11 0.366 -0.261 -3.701
C12 1.167 0.094 -2.811
C13 0.935 -0.201 -1.483
H14 -0.553 2.167 2.667
H15 -0.203 1.335 4.131
H16 0.898 -0.534 2.504
H17 -1.741 0.698 -0.145
H18 -1.409 -1.778 0.469
H19 0.230 -1.934 0.776
H20 -1.936 -1.921 -1.830
H21 -1.415 -1.319 -4.185
H22 2.039 0.595 -3.055
H23 1.672 0.150 -0.750

Displacements:
N1 -0.040 0.027 -0.055
C2 0.005 0.009 0.087
C3 0.003 0.025 0.015
C4 -0.014 -0.023 0.016
C5 0.054 -0.027 -0.010
O6 -0.021 0.007 -0.008
C7 -0.066 0.013 0.030
C8 -0.037 0.058 -0.019
C9 0.049 -0.058 -0.114
C10 0.069 -0.016 -0.041
N11 0.029 0.064 0.069
C12 0.009 0.033 -0.024
C13 -0.004 0.012 -0.039
H14 0.016 -0.003 0.019
H15 -0.061 0.048 0.022
H16 -0.019 0.014 -0.078
H17 -0.044 -0.078 -0.040
H18 0.023 -0.004 0.020
H19 -0.064 -0.035 0.000
H20 0.014 -0.018 0.039
H21 -0.011 0.000 0.030
H22 0.007 -0.026 0.037
H23 0.038 0.010 -0.056

Forces:
N1 3.027 1.503 0.012
C2 -3.075 -1.503 -0.541
C3 0.084 -1.661 1.054
C4 -0.443 2.260 0.087
C5 -3.014 2.501 0.225
O6 0.737 -1.618 -1.606
C7 3.816 -0.117 -2.197
C8 0.583 -1.171 -0.911
C9 -1.062 0.023 5.233
C10 -1.163 -0.058 -0.444
N11 -1.913 -0.813 -5.200
C12 0.795 -0.185 3.344
C13 -0.124 0.024 2.285
H14 -0.430 0.700 -0.590
H15 0.242 -0.136 -0.614
H16 1.521 -1.415 0.947
H17 0.564 0.678 2.062
H18 -2.580 -0.884 0.180
H19 -0.166 0.393 -0.340
H20 1.054 0.335 -1.325
H21 0.545 0.200 -0.879
H22 1.478 1.099 -0.678
H23 -0.479 -0.158 -0.104

Work:
N1 0.041
C2 0.038
C3 0.013
C4 0.022
C5 0.116
O6 0.007
C7 0.160
C8 0.036
C9 0.325
C10 0.031
N11 0.233
C12 0.040
C13 0.044
H14 0.010
H15 0.017
H16 0.061
H17 0.080
H18 0.026
H19 0.002
H20 0.021
H21 0.016
H22 0.022
H23 0.007

Sum of the work: 1.368 eV. Energy above the relaxed shape: 1.361 eV